# Calculated proton affinities (isolated molecules, 298.15 K, machine-learned potential, ±1.8 kJ/mol)

## CCC(O)CC=O

| ion formed | atom | proton affinity (kJ/mol) |
| --- | --- | --- |
| CCC([OH2+])CC=O | O | 843.4 |
| CCC(O)CC=[OH+] | O | 842.3 |

## CCC(O)CCN

| ion formed | atom | proton affinity (kJ/mol) |
| --- | --- | --- |
| CCC(O)CC[NH3+] | N | 957.9 |